## Electron affinities of radicals, calculated (gas phase, 298.15 K, ±0.7 kcal/mol)

radical: anion; electron affinity (kcal/mol)
- [C]#Cc1cnnc2c1CC(OCC)CCC2: [C-]#Cc1cnnc2c1CC(OCC)CCC2; 90.1
- [C]#Cc1cnsc1NC: [C-]#Cc1cnsc1NC; 68.2
- C#Cc1cnsc1[N]C: C#Cc1cnsc1[N-]C; 55.5
- [C]#Cc1coc(C(C=O)OC2(C#N)CC2CN)n1: [C-]#Cc1coc(C(C=O)OC2(C#N)CC2CN)n1; 87.0
- C#Cc1coc([C](C=O)OC2(C#N)CC2CN)n1: C#Cc1coc([C-](C=O)OC2(C#N)CC2CN)n1; 66.6
- [C]#Cc1csc(CC(OC)C(c2cccnc2)[Si](C)(C)C)c1: [C-]#Cc1csc(CC(OC)C(c2cccnc2)[Si](C)(C)C)c1; 73.4
- [C]#Cc1n[nH]cc1CC12CCCCCOC1CSC2: [C-]#Cc1n[nH]cc1CC12CCCCCOC1CSC2; 76.4
- C#CC1=N[N]C=C1CC12CCCCCOC1CSC2: C#Cc1n[n-]cc1CC12CCCCCOC1CSC2; 79.3
- [C]#Cc1n[nH]nc1CC([Si](C)(CSC)c1nscc1N)S(N)(=O)=O: [C-]#Cc1n[nH]nc1CC([Si](C)(CSC)c1nscc1N)S(N)(=O)=O; 88.6
- C#CC1=N[N]N=C1CC([Si](C)(CSC)c1nscc1N)S(N)(=O)=O: C#Cc1n[n-]nc1CC([Si](C)(CSC)c1nscc1N)S(N)(=O)=O; 94.1
- C#Cc1n[nH]nc1C[C]([Si](C)(CSC)c1nscc1N)S(N)(=O)=O: C#Cc1n[nH]nc1C[C-]([Si](C)(CSC)c1nscc1N)S(N)(=O)=O; 66.8
- C#Cc1n[nH]nc1CC([Si](C)(CSC)c1nscc1[NH])S(N)(=O)=O: C#Cc1n[nH]nc1CC([Si](C)(CSC)c1nscc1[NH-])S(N)(=O)=O; 56.7
- C#Cc1n[nH]nc1CC([Si](C)(CSC)c1nscc1N)S([NH])(=O)=O: C#Cc1n[nH]nc1CC([Si](C)(CSC)c1nscc1N)S([NH-])(=O)=O; 88.5
- C#CC1=N[N]N=C1OC: C#Cc1n[n-]nc1OC; 74.8